**Calculated acidities (gas phase, 298.15 K, ±0.02 eV)**

NC(=O)c1ccc([N+](=O)[O-])cn1

ion formed	atom	deprotonation enthalpy (eV)
[NH-]C(=O)c1ccc([N+](=O)[O-])cn1	N	15.227

CC(=O)NC=CCS(C)(=O)=O

ion formed	atom	deprotonation enthalpy (eV)
CC(=O)[N-]C=CCS(C)(=O)=O	N	14.688
CC(=O)NC=C[CH-]S(C)(=O)=O	C	15.250
[CH2-]S(=O)(=O)CC=CNC(C)=O	C	15.462
[CH2-]C(=O)NC=CCS(C)(=O)=O	C	15.620

NCC1C=CC(c2ccc(C(F)(F)F)cc2)C=C1

ion formed	atom	deprotonation enthalpy (eV)
[NH-]CC1C=CC(c2ccc(C(F)(F)F)cc2)C=C1	N	16.582